Binding of pairs of molecules, computed (gas phase, best geometry found, against the relaxed molecules far apart, ±0.004 eV):

pair,energy gained on contact (eV)
C/N=C/O with benzonitrile (N#Cc1ccccc1),0.204
CCC[P@@H]Br with pyrrole (c1cc[nH]c1),0.257
vinyl acetate (C=COC(C)=O) with methanol (CO),0.277
CC(N)(N)O with OC=O,0.453